# Enthalpies of homolysis (calculated, isolated molecules, 298.15 K, some bonds left out, ±0.02 eV)

## C=Cn1ccc2c1CC([Si](C)(CB(O)O)CC(F)(F)F)C2

| bond | radicals formed | enthalpy of homolysis (eV) |
| --- | --- | --- |
| B-O | C=Cn1ccc2c1CC([Si](C)(C[B]O)CC(F)(F)F)C2 + [OH] (hydroxyl radical) | 6.458 |
| C-F | C=Cn1ccc2c1CC([Si](C)(CB(O)O)C[C](F)F)C2 + [F] (fluorine atom) | 5.493 |
| C-H | C=Cn1[c]cc2c1CC([Si](C)(CB(O)O)CC(F)(F)F)C2 + [H] (hydrogen atom) | 5.170 |
| C-H | C=Cn1c[c]c2c1CC([Si](C)(CB(O)O)CC(F)(F)F)C2 + [H] (hydrogen atom) | 5.166 |
| O-H | C=Cn1ccc2c1CC([Si](C)(CB([O])O)CC(F)(F)F)C2 + [H] (hydrogen atom) | 4.947 |
| C-H | [CH]=Cn1ccc2c1CC([Si](C)(CB(O)O)CC(F)(F)F)C2 + [H] (hydrogen atom) | 4.904 |
| C-H | C=[C]n1ccc2c1CC([Si](C)(CB(O)O)CC(F)(F)F)C2 + [H] (hydrogen atom) | 4.736 |
| C-B | [CH2][Si](C)(CC(F)(F)F)C1Cc2ccn(C=C)c2C1 + O[B]O | 4.691 |
| C-H | C=Cn1ccc2c1CC([Si](C)([CH]C(F)(F)F)CB(O)O)C2 + [H] (hydrogen atom) | 4.364 |
| C-H | C=Cn1ccc2c1CC([Si](C)([CH]B(O)O)CC(F)(F)F)C2 + [H] (hydrogen atom) | 4.349 |
| C-C | [CH2][Si](C)(CB(O)O)C1Cc2ccn(C=C)c2C1 + F[C](F)F | 4.320 |
| C-Si | C=Cn1ccc2c1CC([Si](CB(O)O)CC(F)(F)F)C2 + [CH3] (methyl radical) | 4.086 |
| C-Si | C=Cn1ccc2c1CC([Si](C)CB(O)O)C2 + [CH2]C(F)(F)F | 4.076 |
| C-Si | C=Cn1ccc2c1CC([Si](C)CC(F)(F)F)C2 + [CH2]B(O)O | 4.047 |
| C-H | C=Cn1ccc2c1C[C]([Si](C)(CB(O)O)CC(F)(F)F)C2 + [H] (hydrogen atom) | 4.035 |
| C-N | [CH]=C (vinyl radical) + C[Si](CB(O)O)(CC(F)(F)F)C1CC2=C(C1)[N]C=C2 | 3.895 |
| C-Si | C=Cn1ccc2c1C[CH]C2 + C[Si](CB(O)O)CC(F)(F)F | 3.776 |
| C-H | C=Cn1ccc2c1CC([Si](C)(CB(O)O)CC(F)(F)F)[CH]2 + [H] (hydrogen atom) | 3.752 |
| C-H | C=Cn1ccc2c1[CH]C([Si](C)(CB(O)O)CC(F)(F)F)C2 + [H] (hydrogen atom) | 3.579 |

## C=Cn1ccnn1

| bond | radicals formed | enthalpy of homolysis (eV) |
| --- | --- | --- |
| C-H | C=Cn1[c]cnn1 + [H] (hydrogen atom) | 5.252 |
| C-H | C=Cn1c[c]nn1 + [H] (hydrogen atom) | 5.194 |
| C-H | [CH]=Cn1ccnn1 + [H] (hydrogen atom) | 4.898 |
| C-H | C=[C]n1ccnn1 + [H] (hydrogen atom) | 4.859 |
| C-N | [CH]=C (vinyl radical) + C1=CN=N[N]1 | 4.673 |

## C=Cn1cncc1SC

| bond | radicals formed | enthalpy of homolysis (eV) |
| --- | --- | --- |
| C-H | C=Cn1cn[c]c1SC + [H] (hydrogen atom) | 5.114 |
| C-H | C=Cn1[c]ncc1SC + [H] (hydrogen atom) | 5.015 |
| C-H | [CH]=Cn1cncc1SC + [H] (hydrogen atom) | 4.953 |
| C-H | C=[C]n1cncc1SC + [H] (hydrogen atom) | 4.771 |
| C-H | [CH2]Sc1cncn1C=C + [H] (hydrogen atom) | 4.144 |
| C-S | C=Cn1[c]cnc1 + C[S] | 4.078 |
| C-N | [CH]=C (vinyl radical) + CSC1=CN=C[N]1 | 3.767 |
| C-S | C=Cn1cncc1[S] + [CH3] (methyl radical) | 2.600 |

## C=Cn1cnnc1

| bond | radicals formed | enthalpy of homolysis (eV) |
| --- | --- | --- |
| C-H | C=Cn1[c]nnc1 + [H] (hydrogen atom) | 5.129 |
| C-H | [CH]=Cn1cnnc1 + [H] (hydrogen atom) | 4.904 |
| C-H | C=[C]n1cnnc1 + [H] (hydrogen atom) | 4.780 |
| C-N | [CH]=C (vinyl radical) + C1=NN=C[N]1 | 4.357 |